Bond dissociation enthalpies (computed, isolated molecules, 298.15 K, ±0.02 eV):

CC(=CCC(=O)O)c1ccc(N)cc1:

bond: radicals formed, bond dissociation enthalpy (eV)
- C-C: [CH2]C=C(C)c1ccc(N)cc1 + O=[C]O, 3.194
- C-H: CC(=C[CH]C(=O)O)c1ccc(N)cc1 + [H], 3.299
- C-H: [CH2]C(=CCC(=O)O)c1ccc(N)cc1 + [H], 3.783
- N-H: CC(=CCC(=O)O)c1ccc([NH])cc1 + [H], 3.889
- C-C: [CH3] + Nc1ccc([C]=CCC(=O)O)cc1, 4.055
- C-C: [CH]=C(C)c1ccc(N)cc1 + [CH2]C(=O)O, 4.187
- C-N: CC(=CCC(=O)O)c1cc[c]cc1 + [NH2], 4.526
- O-H: CC(=CCC([O])=O)c1ccc(N)cc1 + [H], 4.698
- C-O: CC(=CC[C]=O)c1ccc(N)cc1 + [OH], 4.717
- C-H: CC(=[C]CC(=O)O)c1ccc(N)cc1 + [H], 4.762
- C-H: CC(=CCC(=O)O)c1[c]cc(N)cc1 + [H], 4.852
- C-H: CC(=CCC(=O)O)c1c[c]c(N)cc1 + [H], 4.901
- C-C: C[C]=CCC(=O)O + Nc1cc[c]cc1, 4.927

CC(=CCCO)c1ccc(N)cc1:

- C-C: [CH2]C=C(C)c1ccc(N)cc1 + [CH2]O, 2.966
- C-H: CC(=C[CH]CO)c1ccc(N)cc1 + [H], 3.588
- C-H: [CH2]C(=CCCO)c1ccc(N)cc1 + [H], 3.783
- N-H: CC(=CCCO)c1ccc([NH])cc1 + [H], 3.881
- C-C: [CH3] + Nc1ccc([C]=CCCO)cc1, 4.007
- C-H: CC(=CC[CH]O)c1ccc(N)cc1 + [H], 4.121
- C-O: [CH2]CC=C(C)c1ccc(N)cc1 + [OH], 4.142
- C-C: [CH]=C(C)c1ccc(N)cc1 + [CH2]CO, 4.394
- C-N: CC(=CCCO)c1cc[c]cc1 + [NH2], 4.528
- O-H: CC(=CCC[O])c1ccc(N)cc1 + [H], 4.614
- C-H: CC(=[C]CCO)c1ccc(N)cc1 + [H], 4.654
- C-H: CC(=CCCO)c1[c]cc(N)cc1 + [H], 4.845
- C-H: CC(=CCCO)c1c[c]c(N)cc1 + [H], 4.900
- C-C: C[C]=CCCO + Nc1cc[c]cc1, 4.906

CC(=CCCl)c1ccc(C#N)cc1:

- C-Cl: [CH2]C=C(C)c1ccc(C#N)cc1 + [Cl], 2.832
- C-H: CC(=C[CH]Cl)c1ccc(C#N)cc1 + [H], 3.518
- C-H: [CH2]C(=CCCl)c1ccc(C#N)cc1 + [H], 3.823
- C-C: [CH3] + N#Cc1ccc([C]=CCCl)cc1, 4.042
- C-C: [CH]=C(C)c1ccc(C#N)cc1 + [CH2]Cl, 4.299
- C-H: CC(=[C]CCl)c1ccc(C#N)cc1 + [H], 4.771
- C-H: CC(=CCCl)c1[c]cc(C#N)cc1 + [H], 4.898
- C-C: C[C]=CCCl + N#Cc1cc[c]cc1, 4.915
- C-H: CC(=CCCl)c1c[c]c(C#N)cc1 + [H], 4.960
- C-C: CC(=CCCl)c1cc[c]cc1 + [C]#N, 5.801

CC(=CCCl)c1ccc(N)cc1:

- C-Cl: [CH2]C=C(C)c1ccc(N)cc1 + [Cl], 2.869
- C-H: CC(=C[CH]Cl)c1ccc(N)cc1 + [H], 3.531
- C-H: [CH2]C(=CCCl)c1ccc(N)cc1 + [H], 3.795
- N-H: CC(=CCCl)c1ccc([NH])cc1 + [H], 3.933
- C-C: [CH3] + Nc1ccc([C]=CCCl)cc1, 4.058
- C-C: [CH]=C(C)c1ccc(N)cc1 + [CH2]Cl, 4.325
- C-N: CC(=CCCl)c1cc[c]cc1 + [NH2], 4.533
- C-H: CC(=[C]CCl)c1ccc(N)cc1 + [H], 4.779
- C-H: CC(=CCCl)c1[c]cc(N)cc1 + [H], 4.888
- C-H: CC(=CCCl)c1c[c]c(N)cc1 + [H], 4.904
- C-C: C[C]=CCCl + Nc1cc[c]cc1, 4.956

CC(=CCF)Cc1ccccc1:

- C-H: CC([CH]c1ccccc1)=CCF + [H], 3.630
- C-H: CC(=C[CH]F)Cc1ccccc1 + [H], 3.689
- C-C: C[C]=CCF + [CH2]c1ccccc1, 3.738
- C-H: [CH2]C(=CCF)Cc1ccccc1 + [H], 3.873
- C-C: [CH2]C(C)=CCF + [c]1ccccc1, 3.879
- C-F: [CH2]C=C(C)Cc1ccccc1 + [F], 4.181
- C-C: [CH3] + FCC=[C]Cc1ccccc1, 4.293
- C-C: [CH]=C(C)Cc1ccccc1 + [CH2]F, 4.429
- C-H: CC(=[C]CF)Cc1ccccc1 + [H], 4.759
- C-H: CC(=CCF)Cc1c[c]ccc1 + [H], 4.881
- C-H: CC(=CCF)Cc1cc[c]cc1 + [H], 4.894
- C-H: CC(=CCF)Cc1[c]cccc1 + [H], 4.895

CC(=CCO)N(C)C:

- C-N: C[N]C(C)=CCO + [CH3], 2.770
- C-H: CC(=C[CH]O)N(C)C + [H], 3.308
- C-O: [CH2]C=C(C)N(C)C + [OH], 3.346
- C-H: [CH2]C(=CCO)N(C)C + [H], 3.830
- C-H: [CH2]N(C)C(C)=CCO + [H], 3.906
- C-N: C[C]=CCO + C[N]C, 3.922
- C-C: [CH3] + CN(C)[C]=CCO, 4.068
- C-C: [CH]=C(C)N(C)C + [CH2]O, 4.203
- O-H: CC(=CC[O])N(C)C + [H], 4.499
- C-H: CC(=[C]CO)N(C)C + [H], 4.723

CC(=CCO)c1ccco1:

- C-O: [CH2]C=C(C)c1ccco1 + [OH], 3.123
- C-H: CC(=C[CH]O)c1ccco1 + [H], 3.253
- C-H: [CH2]C(=CCO)c1ccco1 + [H], 3.864
- C-C: [CH3] + OCC=[C]c1ccco1, 4.090
- C-C: [CH]=C(C)c1ccco1 + [CH2]O, 4.247
- O-H: CC(=CC[O])c1ccco1 + [H], 4.541
- C-H: CC(=[C]CO)c1ccco1 + [H], 4.708
- C-H: CC(=CCO)c1[c]cco1 + [H], 5.189
- C-H: CC(=CCO)c1cc[c]o1 + [H], 5.193
- C-H: CC(=CCO)c1c[c]co1 + [H], 5.201
- C-C: C[C]=CCO + [c]1ccco1, 5.318

CC(=CCc1ccccc1)N(C)C:

- C-N: C[N]C(C)=CCc1ccccc1 + [CH3], 2.810
- C-H: CC(=C[CH]c1ccccc1)N(C)C + [H], 3.271
- C-C: [CH2]C=C(C)N(C)C + [c]1ccccc1, 3.708
- C-C: [CH]=C(C)N(C)C + [CH2]c1ccccc1, 3.798
- C-H: [CH2]C(=CCc1ccccc1)N(C)C + [H], 3.850
- C-H: [CH2]N(C)C(C)=CCc1ccccc1 + [H], 3.913
- C-N: C[C]=CCc1ccccc1 + C[N]C, 3.925
- C-C: [CH3] + CN(C)[C]=CCc1ccccc1, 4.120
- C-H: CC(=[C]Cc1ccccc1)N(C)C + [H], 4.703
- C-H: CC(=CCc1c[c]ccc1)N(C)C + [H], 4.864
- C-H: CC(=CCc1[c]cccc1)N(C)C + [H], 4.870
- C-H: CC(=CCc1cc[c]cc1)N(C)C + [H], 4.890